Calculated tautomers (gas phase, 298.15 K, machine-learned potential, ±0.6 kcal/mol)

tautomer A: tautomer B; ΔH (A to B) (kcal/mol); ΔG (A to B) (kcal/mol)
O=CCOC(=O)c1cccc(O)c1: O=CCOC(=O)C1=CC=CC(=O)C1; 18.1; 17.3
O=CCOC(=O)c1cccc(O)c1: O=C(OC=CO)c1cccc(O)c1; 7.0; 6.6
O=CCOC(=O)c1cccc(O)c1: O=C1C=CC=C(C(=O)OC=CO)C1; 24.9; 23.9